Conformers (computed, gas phase, atoms numbered as in the SMILES, hydrogens last, ±0.4 kJ/mol):

**N#Cc1ccc(OC(F)(F)F)[nH]1**

conformer	shape	relative energy (kJ/mol)
1	C5-C6-O7-C8 78°; C6-O7-C8-F9 -64°	0.00
2	C5-C6-O7-C8 -1°; C6-O7-C8-F9 -60°	2.10

**NC(=O)c1ccc(C(=O)O)[nH]1**

conformer	shape	relative energy (kJ/mol)
1	H12-N1-C2-O3 5°; N1-C2-C4-C5 1°; C6-C7-C8-O9 -179°; C7-C8-O10-H16 -180°	0.00
2	H12-N1-C2-O3 4°; N1-C2-C4-C5 1°; C6-C7-C8-O9 0°; C7-C8-O10-H16 180°	2.99
3	H12-N1-C2-O3 -151°; N1-C2-C4-C5 -163°; C6-C7-C8-O9 -179°; C7-C8-O10-H16 -180°	15.25
4	H12-N1-C2-O3 179°; N1-C2-C4-C5 -1°; C6-C7-C8-O9 178°; C7-C8-O10-H16 -1°	20.36

**NC(=O)c1ccc(C=O)[nH]1**

conformer	shape	relative energy (kJ/mol)
1	H11-N1-C2-O3 174°; N1-C2-C4-C5 0°; C6-C7-C8-O9 -180°	0.00
2	H11-N1-C2-O3 0°; N1-C2-C4-C5 -1°; C6-C7-C8-O9 0°	10.37
3	H11-N1-C2-O3 -151°; N1-C2-C4-C5 -162°; C6-C7-C8-O9 -179°	14.38
4	H11-N1-C2-O3 -148°; N1-C2-C4-C5 -161°; C6-C7-C8-O9 1°	31.32

**NC(=O)c1ccc(CCl)[nH]1**

conformer	shape	relative energy (kJ/mol)
1	H11-N1-C2-O3 168°; N1-C2-C4-C5 -1°; C6-C7-C8-Cl9 112°	0.00
2	H11-N1-C2-O3 10°; N1-C2-C4-C5 159°; C6-C7-C8-Cl9 -132°	18.57

**NCc1ccc(-c2ccccc2)[nH]1**

conformer	shape	relative energy (kJ/mol)
1	H14-N1-C2-C3 70°; N1-C2-C3-C4 -148°; C5-C6-C7-C8 156°	0.00
2	H14-N1-C2-C3 60°; N1-C2-C3-C4 99°; C5-C6-C7-C8 -156°	8.69
3	H14-N1-C2-C3 178°; N1-C2-C3-C4 -22°; C5-C6-C7-C8 23°	11.90
4	H14-N1-C2-C3 -63°; N1-C2-C3-C4 -23°; C5-C6-C7-C8 159°	12.17

**NCc1ccc(Br)[nH]1**

conformer	shape	relative energy (kJ/mol)
1	H9-N1-C2-C3 -172°; N1-C2-C3-C4 -145°	0.00
2	H9-N1-C2-C3 54°; N1-C2-C3-C4 -99°	9.15
3	H9-N1-C2-C3 -64°; N1-C2-C3-C4 -23°	11.96